Enthalpies of isomers (computed, isolated molecules, 298.15 K)

**C6H7F3OS (±0.9 kJ/mol)**

isomer	ΔH relative to the lowest isomer listed (kJ/mol)
CS/C=C\C(=O)CC(F)(F)F	10.3
CS/C=C/C(=O)CC(F)(F)F	0.0

**C13H13N (±1 kJ/mol)**

isomer	ΔH relative to the lowest isomer listed (kJ/mol)
Cc1ccc(/C=C(\C#N)C2CC2)cc1	1.8
Cc1ccc(/C=C(/C#N)C2CC2)cc1	0.0

**C4H6F3NO3Si (±0.9 kJ/mol)**

isomer	ΔH relative to the lowest isomer listed (kJ/mol)
O=C(COC(F)(F)F)O/N=C/[SiH3]	0.8
O=C(COC(F)(F)F)O/N=C\[SiH3]	0.0

**C15H32NOPSi (±1.2 kJ/mol)**

isomer	ΔH relative to the lowest isomer listed (kJ/mol)
CP(C)[C@@H]1NCC[C@H]2C[C@@H]([Si](C)(C)C)CC[C@]21CO	34.3
CP(C)[C@@H]1NCC[C@@H]2C[C@H]([Si](C)(C)C)CC[C@@]21CO	19.1
CP(C)[C@@H]1NCC[C@@H]2C[C@H]([Si](C)(C)C)CC[C@]21CO	2.6
CP(C)[C@@H]1NCC[C@@H]2C[C@@H]([Si](C)(C)C)CC[C@@]21CO	0.0

**C14H16N2O4S (±1.3 kJ/mol)**

isomer	ΔH relative to the lowest isomer listed (kJ/mol)
NC(=O)c1ccccc1OC(=O)[C@@H]1C[C@H]2OCSC[C@H]2N1	16.4
NC(=O)c1ccccc1OC(=O)[C@@H]1C[C@H]2OCSC[C@@H]2N1	11.8
NC(=O)c1ccccc1OC(=O)[C@@H]1C[C@@H]2OCSC[C@H]2N1	8.3
NC(=O)c1ccccc1OC(=O)[C@@H]1C[C@@H]2OCSC[C@@H]2N1	0.0

**C10H18O3Si (±3 kJ/mol)**

isomer	ΔH relative to the lowest isomer listed (kJ/mol)
CO[C@@](O)(Cc1ccco1)[Si](C)(C)C	43.1
C[Si](C)(C)C[C@@H](O)[C@H](O)c1ccco1	0.0